Relaxed molecules: calculated positions (pm); atoms in no particular order

atom x y z
F1 111.0 -276.0 -6.4
C2 70.2 -151.9 8.9
C3 -10.7 96.8 39.3
H4 -44.5 198.5 50.8
N5 -16.4 -110.1 -81.1
N6 122.0 -87.5 111.7
C7 -150.8 68.3 -160.1
N8 -226.3 114.4 -234.7
C9 80.3 38.2 126.1
C10 -56.3 16.3 -64.2
H11 121.3 93.1 209.7

Bonds of each atom but hydrogen, with their lengths:
F1: C2 131.5
C2: F1 131.5, N5 131.7, N6 131.9
C3: H4 107.8, C9 138.7, C10 138.8
N5: C2 131.7, C10 133.6
N6: C2 131.9, C9 133.2
C7: N8 115.7, C10 144.3
N8: C7 115.7
C9: C3 138.7, N6 133.2, H11 108.1
C10: C3 138.8, N5 133.6, C7 144.3

Triple bond: C7#N8
Aromatic bonds: C2:N5, C2:N6, C3:C9, C3:C10, N5:C10, N6:C9

SMILES: N#Cc1ccnc(F)n1

Atoms in the order of the SMILES: N8, C7, C10, C3, C9, N6, C2, F1, N5


atom x y z
H1 -360.5 -240.0 -19.0
C2 115.9 -91.3 -177.6
C3 -171.2 -148.0 21.6
C4 55.5 -65.4 -40.1
H5 144.6 372.2 -32.3
Cl6 -389.8 -117.7 178.0
C7 -94.3 -61.9 -44.5
H8 226.3 -88.3 -180.4
C9 -319.6 -145.3 14.9
H10 -126.9 -225.1 83.6
C11 115.3 59.4 15.5
C12 192.6 86.3 123.7
C13 218.1 227.2 120.8
H14 275.5 285.0 191.0
H15 -138.8 15.3 -106.1
H16 226.2 14.8 196.7
H17 89.2 -147.4 24.1
O18 51.4 -112.8 -276.9
C19 154.6 274.5 11.0
H20 -355.4 -65.2 -49.1
O21 91.4 173.6 -55.0

Bonds of each atom but hydrogen, with their lengths:
C2: C4 152.4, H8 110.5, O18 120.3
C3: C7 133.0, C9 148.6, H10 108.4
C4: C2 152.4, C7 149.9, C11 149.1, H17 109.5
Cl6: C9 179.7
C7: C3 133.0, C4 149.9, H15 108.3
C9: H1 108.6, C3 148.6, Cl6 179.7, H20 108.6
C11: C4 149.1, C12 135.7, O21 136.3
C12: C11 135.7, C13 143.2, H16 107.6
C13: C12 143.2, H14 107.5, C19 135.4
O18: C2 120.3
C19: H5 107.3, C13 135.4, O21 136.1
O21: C11 136.3, C19 136.1

Double bonds: C2=O18, C3=C7
Aromatic bonds: C11:C12, C11:O21, C12:C13, C13:C19, C19:O21

C4 [C@H]: H17, C7, C11 anticlockwise seen from C2
C7=C3 E: C4 and C9 on opposite sides

SMILES: O=C[C@H](/C=C/CCl)c1ccco1

Atoms in the order of the SMILES: O18, C2, C4, C7, C3, C9, Cl6, C11, C12, C13, C19, O21


atom x y z
H1 -193.7 1.7 81.1
C2 28.5 43.3 -261.8
C3 -107.3 236.4 -309.9
C4 32.7 -248.9 176.5
H5 -297.9 -38.9 338.8
H6 47.4 85.9 131.3
H7 -79.7 -137.5 393.0
H8 -64.3 411.2 -193.1
C9 98.6 114.6 -164.2
O10 -252.2 24.6 154.0
H11 -186.9 283.4 -366.0
C12 -231.2 -68.8 258.2
C13 206.5 46.5 -83.5
H14 -61.2 30.5 342.1
C15 -73.3 103.6 -334.2
C16 66.7 -19.6 114.9
H17 -126.5 47.2 -409.6
H18 237.3 -225.1 -92.8
H19 -259.5 -169.6 226.3
C20 149.1 -58.2 8.9
H21 134.4 -393.8 55.9
C22 115.1 -288.7 72.3
H23 -12.4 -323.1 241.3
H24 117.4 303.8 -65.3
C25 173.1 -193.7 -11.4
H26 278.6 -0.5 -150.6
C27 64.0 247.3 -140.7
H28 53.8 -60.3 -280.1
H29 260.4 121.5 -25.4
C30 -86.7 -69.7 307.7
C31 -38.5 308.2 -212.9
C32 7.9 -113.2 199.3

Bonds of each atom but hydrogen, with their lengths:
C2: C9 139.7, C15 138.7, H28 108.2
C3: H11 108.1, C15 139.2, C31 138.9
C4: C22 138.7, H23 108.3, C32 139.8
C9: C2 139.7, C13 151.0, C27 139.1
O10: H1 96.2, C12 141.5
C12: H5 108.8, O10 141.5, H19 109.4, C30 152.7
C13: C9 151.0, C20 151.0, H26 109.1, H29 109.1
C15: C2 138.7, C3 139.2, H17 108.1
C16: H6 108.5, C20 139.7, C32 139.1
C20: C13 151.0, C16 139.7, C25 139.1
C22: C4 138.7, H21 108.1, C25 139.3
C25: H18 108.3, C20 139.1, C22 139.3
C27: C9 139.1, H24 108.3, C31 139.4
C30: H7 109.2, C12 152.7, H14 109.0, C32 150.3
C31: C3 138.9, H8 108.0, C27 139.4
C32: C4 139.8, C16 139.1, C30 150.3

Aromatic bonds: C2:C9, C2:C15, C3:C15, C3:C31, C4:C22, C4:C32, C9:C27, C16:C20, C16:C32, C20:C25, C22:C25, C27:C31

SMILES: OCCc1cccc(Cc2ccccc2)c1

Atoms in the order of the SMILES: O10, C12, C30, C32, C4, C22, C25, C20, C13, C9, C2, C15, C3, C31, C27, C16